## Reaction enthalpies from bond strengths, computed (isolated molecules, 298.15 K, bond dissociation enthalpies in kcal/mol, ±0.5 kcal/mol)

CC(=O)ON=CC(N)=O + C → CC(=O)C=NOC(C)=O + N: ΔH 12.4 kcal/mol
  broken: C-N in CC(=O)ON=CC(N)=O 103.9, C-H in C 104.7
  formed: C-C in CC(=O)C=NOC(C)=O 89.0, N-H in N 107.2